Relaxed molecules: computed positions (Å); atoms in no particular order

{"atoms": ["O", "C", "H", "C", "Cl", "O", "H", "C", "O", "C", "H", "H", "H", "N", "H", "C", "H", "C", "H"],
 "positions": [[0.18, -0.99, -3.67], [-0.38, -0.7, 3.33], [-0.3, -1.78, 3.23], [0.65, 0.41, -1.8], [-0.78, -0.35, 5.03], [-1.23, -0.51, 1.08], [-0.77, -1.06, -1.31], [-0.19, -0.22, -0.97], [0.25, 1.18, 0.92], [-0.34, 0.25, 0.42], [-2.43, -0.58, 2.7], [1.23, 1.26, -1.44], [1.83, 0.43, -4.9], [1.69, 0.68, -3.94], [0.58, -0.23, 3.11], [-1.47, -0.14, 2.45], [-1.51, 0.94, 2.53], [0.8, -0.05, -3.21], [2.18, 1.46, -3.55]]}

Bonds of each atom but hydrogen, with their lengths:
O1: C18 1.22
C2: H3 1.09, Cl5 1.78, H15 1.09, C16 1.51
C4: C8 1.34, H12 1.09, C18 1.49
Cl5: C2 1.78
O6: C10 1.34, C16 1.44
C8: C4 1.34, H7 1.08, C10 1.47
O9: C10 1.21
C10: O6 1.34, C8 1.47, O9 1.21
N14: H13 1.00, C18 1.36, H19 1.00
C16: C2 1.51, O6 1.44, H11 1.09, H17 1.08
C18: O1 1.22, C4 1.49, N14 1.36

Double bonds: O1=C18, C4=C8, O9=C10

SMILES: NC(=O)/C=C/C(=O)OCCCl

Atoms in the order of the SMILES: N14, C18, O1, C4, C8, C10, O9, O6, C16, C2, Cl5

---

{"atoms": ["S", "O", "H", "H", "N", "H", "H", "C", "H", "H", "H", "H", "C", "C", "C", "H", "C", "C", "O", "C", "H", "C", "H"],
 "positions": [[0.73, -2.1, -0.12], [0.75, 1.89, 0.34], [-0.45, -0.69, 2.1], [-3.35, 0.06, -0.37], [1.91, 0.34, 1.64], [-0.35, 1.0, 2.57], [1.01, -1.21, -3.59], [0.92, -0.09, -1.68], [-1.62, -0.23, -0.9], [0.82, -3.41, -2.17], [2.74, 0.41, 1.06], [1.96, 1.07, 2.33], [0.83, -2.4, -1.8], [0.93, -1.24, -2.51], [0.75, 0.56, 0.82], [0.99, 0.93, -2.03], [-0.48, 0.33, 1.71], [-2.3, 0.24, -0.21], [-1.98, 1.6, 0.12], [-1.85, 0.59, 1.14], [-2.62, 0.67, 1.89], [0.81, -0.4, -0.35], [-0.15, 2.09, 0.02]]}

Bonds of each atom but hydrogen, with their lengths:
S1: C13 1.71, C22 1.72
O2: C15 1.41, H23 0.98
N5: H11 1.01, H12 1.01, C15 1.44
C8: C14 1.42, H16 1.08, C22 1.37
C13: S1 1.71, H10 1.08, C14 1.36
C14: H7 1.08, C8 1.42, C13 1.36
C15: O2 1.41, N5 1.44, C17 1.54, C22 1.51
C17: H3 1.09, H6 1.10, C15 1.54, C20 1.51
C18: H4 1.08, H9 1.08, O19 1.44, C20 1.47
O19: C18 1.44, C20 1.44
C20: C17 1.51, C18 1.47, O19 1.44, H21 1.08
C22: S1 1.72, C8 1.37, C15 1.51

Aromatic bonds: S1:C13, S1:C22, C8:C14, C8:C22, C13:C14

SMILES: N[C@](O)(C[C@@H]1CO1)c1cccs1

Atoms in the order of the SMILES: N5, C15, O2, C17, C20, C18, O19, C22, C8, C14, C13, S1